## Computed bond strengths (isolated molecules, 298.15 K, machine-learned potential, ±2 kJ/mol)

### CC(C)c1cnccc1S

bond: radicals formed | bond dissociation enthalpy (kJ/mol)
C-C: methyl radical ([CH3]) + C[CH]c1cnccc1S | 314.7
C-C: isopropyl radical (C[CH]C) + Sc1[c]cncc1 | 419.7
C-S: CC(C)c1[c]ccnc1 + sulfanyl radical ([SH]) | 358.3
C-H: [CH2]C(C)c1cnccc1S + hydrogen atom ([H]) | 422.4
C-H: C[C](C)c1cnccc1S + hydrogen atom ([H]) | 376.9
C-H: CC(C)c1[c]nccc1S + hydrogen atom ([H]) | 441.3
C-H: CC(C)c1cn[c]cc1S + hydrogen atom ([H]) | 450.6
C-H: CC(C)c1cnc[c]c1S + hydrogen atom ([H]) | 474.2
S-H: CC(C)c1cnccc1[S] + hydrogen atom ([H]) | 345.4

### CC(C)c1cnccc1[N+](=O)[O-]

C-C: methyl radical ([CH3]) + C[CH]c1cnccc1[N+](=O)[O-] | 320.5
C-C: isopropyl radical (C[CH]C) + O=[N+]([O-])c1[c]cncc1 | 427.3
C-H: [CH2]C(C)c1cnccc1[N+](=O)[O-] + hydrogen atom ([H]) | 428.1
C-H: C[C](C)c1cnccc1[N+](=O)[O-] + hydrogen atom ([H]) | 369.1
C-H: CC(C)c1[c]nccc1[N+](=O)[O-] + hydrogen atom ([H]) | 445.0
C-H: CC(C)c1cn[c]cc1[N+](=O)[O-] + hydrogen atom ([H]) | 454.4
C-H: CC(C)c1cnc[c]c1[N+](=O)[O-] + hydrogen atom ([H]) | 483.3
C-N: CC(C)c1[c]ccnc1 + O=[N+][O-] | 281.8

### CCc1ccncc1-c1ccccc1

C-C: methyl radical ([CH3]) + [CH2]c1ccncc1-c1ccccc1 | 326.7
C-C: ethyl radical ([CH2]C) + [c]1ccncc1-c1ccccc1 | 422.9
C-C: CCc1[c]cncc1 + phenyl radical ([c]1ccccc1) | 489.5
C-H: [CH2]Cc1ccncc1-c1ccccc1 + hydrogen atom ([H]) | 426.3
C-H: C[CH]c1ccncc1-c1ccccc1 + hydrogen atom ([H]) | 366.7
C-H: CCc1[c]cncc1-c1ccccc1 + hydrogen atom ([H]) | 471.8
C-H: CCc1c[c]ncc1-c1ccccc1 + hydrogen atom ([H]) | 449.1
C-H: CCc1ccn[c]c1-c1ccccc1 + hydrogen atom ([H]) | 449.5
C-H: CCc1ccncc1-c1[c]cccc1 + hydrogen atom ([H]) | 473.4
C-H: CCc1ccncc1-c1c[c]ccc1 + hydrogen atom ([H]) | 471.4
C-H: CCc1ccncc1-c1cc[c]cc1 + hydrogen atom ([H]) | 472.5